Calculated proton affinities (isolated molecules, 298.15 K, from a machine-learned potential, ±0.016 eV):

C=CP(C)C:

ion formed: atom | proton affinity (eV)
C=C[PH+](C)C: P | 9.830

C=CS:

C=C[SH2+]: S | 7.853